## Geometry (computed, isolated molecules, Å, at the energy minimum)

39
C14H15N3O6S
H -2.28 2.07 -0.50
C -0.43 0.46 1.63
N 1.31 -2.71 2.90
C 0.37 -1.92 2.27
C 0.37 1.28 0.61
C -2.06 2.82 -2.53
C 1.13 -3.97 2.47
O -1.04 4.36 -0.98
O -1.22 -0.15 0.59
H 0.74 -4.47 -2.03
O -0.98 0.85 -1.54
H -1.32 4.83 -2.98
S 2.27 -3.09 -1.19
H -3.10 2.59 -2.73
N 0.12 -4.06 1.62
H 0.76 -4.48 -0.31
C -0.43 3.09 -0.85
H -1.45 2.52 -3.38
H 0.41 2.99 -1.56
H 1.45 1.13 0.65
H -1.19 -2.56 0.85
N 1.27 -4.35 -1.18
H -0.82 2.99 1.22
C -1.52 2.14 -1.29
C 0.42 -0.48 2.47
C 1.27 -1.69 -1.10
C -1.84 4.31 -2.18
C 0.54 -0.75 -0.89
O 2.99 -3.11 0.03
H 0.86 3.38 0.86
C 0.01 2.77 0.55
H 1.76 -4.78 2.78
C -0.36 -2.79 1.49
C -0.32 0.34 -0.43
O 1.18 0.01 3.28
H 2.03 -2.35 3.50
H -1.05 1.04 2.31
H -2.77 4.83 -1.97
O 2.91 -3.06 -2.46

Structure: NS(=O)(=O)C#C[C@]12O[C@@H]3CCO[C@H]3C[C@H]1[C@H](C(=O)c1cnc[nH]1)O2

39
C14H15N3O6S
O 3.20 -3.26 0.91
C 1.16 3.25 0.16
C 0.77 1.32 1.86
H -0.59 -1.32 -1.67
S 2.81 -1.95 1.28
H -1.20 2.14 2.01
C 1.52 2.20 0.98
C -1.22 0.80 0.21
N 2.88 2.10 0.87
H 2.40 -1.00 3.23
H 3.43 1.33 1.21
H -2.27 1.11 0.21
O 3.50 -0.80 0.81
C 3.27 3.05 -0.01
H 4.29 3.17 -0.32
H -4.10 -2.37 -1.73
N 2.81 -1.87 2.90
C -0.73 1.25 1.61
H -2.08 -2.38 -3.78
H 0.35 0.77 -1.31
C -1.35 -0.53 -1.74
H -1.12 1.63 -1.79
H -3.33 -0.22 -0.95
O 1.31 0.67 2.74
H -2.47 -3.05 -1.56
O -1.86 -0.46 -3.05
H 0.17 3.65 -0.00
N 2.25 3.78 -0.45
C -2.66 -1.64 -3.23
C 1.17 -1.71 0.85
C -0.73 0.79 -1.22
C -3.04 -2.16 -1.82
C -1.26 -0.58 0.86
C -2.58 -1.01 -0.95
O -2.29 -1.38 0.41
O -1.34 0.04 2.16
C 0.03 -1.29 0.82
H -3.52 -1.35 -3.82
H 2.40 -2.69 3.32

Structure: NS(=O)(=O)C#C[C@]12O[C@@H]3CCO[C@H]3C[C@@H]1[C@H](C(=O)c1cnc[nH]1)O2